Relaxed molecules, calculated positions (Å). Atoms in no particular order

34
C14H18O2
C 0.035 1.944 -1.261
H 2.337 3.228 0.849
C 0.114 -1.039 -3.282
H -1.997 -3.176 0.528
H -1.170 5.066 -0.774
C -1.828 -2.535 1.393
H -0.927 -0.851 -3.598
C -0.427 -1.916 1.347
H -1.054 -0.222 0.093
H 0.854 5.199 0.656
C -0.232 -1.028 2.580
H 1.815 1.148 -0.341
C 0.532 -1.156 -0.874
H -1.944 -3.136 2.295
O 0.826 -1.834 -3.839
C -0.338 -1.039 0.127
H -1.683 2.972 -2.002
H 0.522 -3.621 2.253
C -0.810 3.047 -1.370
C 0.624 4.290 0.120
H -0.976 -0.232 2.608
O -0.344 0.844 -1.982
C 0.618 -3.024 1.347
H -0.332 -1.620 3.492
C 1.455 3.185 0.225
H 0.493 -3.688 0.491
H -2.596 -1.760 1.400
H 1.629 -2.615 1.319
C -0.514 4.213 -0.681
H 0.756 -0.568 2.574
C 0.557 -0.241 -2.069
H 1.573 0.116 -2.259
H 1.265 -1.953 -0.904
C 1.169 2.004 -0.458

Bonds of each atom but hydrogen, with their lengths:
C1: C19 1.394, O22 1.369, C34 1.391
C3: H7 1.104, O15 1.204, C31 1.518
C6: H4 1.090, C8 1.532, H14 1.090, H27 1.091
C8: C6 1.532, C11 1.532, C16 1.505, C23 1.523
C11: C8 1.532, H21 1.090, H24 1.092, H30 1.090
C13: C16 1.331, C31 1.505, H33 1.083
O15: C3 1.204
C16: C8 1.505, H9 1.087, C13 1.331
C19: C1 1.394, H17 1.080, C29 1.386
C20: H10 1.080, C25 1.387, C29 1.394
O22: C1 1.369, C31 1.413
C23: C8 1.523, H18 1.089, H26 1.091, H28 1.091
C25: H2 1.081, C20 1.387, C34 1.394
C29: H5 1.080, C19 1.386, C20 1.394
C31: C3 1.518, C13 1.505, O22 1.413, H32 1.094
C34: C1 1.391, H12 1.079, C25 1.394

Double bonds: C3=O15, C13=C16
Aromatic bonds: C1:C19, C1:C34, C19:C29, C20:C25, C20:C29, C25:C34

SMILES: CC(C)(C)/C=C/[C@@H](C=O)Oc1ccccc1

Atoms in the order of the SMILES: C23, C8, C11, C6, C16, C13, C31, C3, O15, O22, C1, C19, C29, C20, C25, C34

20
C5H9F2NO2S
H -1.294 -0.632 -2.523
O 0.630 -2.094 -1.078
H 0.754 -1.106 1.772
C -0.240 -0.034 0.218
H -1.584 2.770 0.431
C 0.812 -0.128 1.294
O -1.251 -2.421 0.500
H 2.470 -0.706 -0.014
H -2.647 -0.857 -1.372
C -0.621 2.299 0.251
C 2.205 0.042 0.729
S -0.605 -1.630 -0.508
H 0.659 0.635 2.054
H -1.960 -2.270 -2.232
F 3.101 -0.011 1.746
H -0.120 2.859 -0.536
C -1.751 -1.295 -1.797
N -0.865 0.958 -0.248
F 2.320 1.274 0.160
H -0.012 2.348 1.151

Bonds of each atom but hydrogen, with their lengths:
O2: S12 1.437
C4: C6 1.508, S12 1.791, N18 1.262
C6: H3 1.090, C4 1.508, C11 1.513, H13 1.088
O7: S12 1.435
C10: H5 1.087, H16 1.088, N18 1.451, H20 1.088
C11: C6 1.513, H8 1.087, F15 1.356, F19 1.362
S12: O2 1.437, C4 1.791, O7 1.435, C17 1.757
F15: C11 1.356
C17: H1 1.084, H9 1.084, S12 1.757, H14 1.088
N18: C4 1.262, C10 1.451
F19: C11 1.362

Double bonds: O2=S12, C4=N18, O7=S12

SMILES: C/N=C(\CC(F)F)S(C)(=O)=O

Atoms in the order of the SMILES: C10, N18, C4, C6, C11, F15, F19, S12, C17, O7, O2

25
C8H16O
C 0.805 2.914 -0.731
H 2.191 1.666 -2.025
H -0.658 1.721 0.375
H 1.110 -2.202 1.793
H 1.209 3.370 0.171
H 0.265 -0.978 -2.086
H -0.125 -3.449 1.809
C 0.045 -2.383 1.640
H -1.370 -0.523 -1.576
H -1.841 -1.736 2.483
H -1.447 2.674 -0.905
H -0.522 -1.807 3.651
C -0.302 -0.352 -1.385
C 1.452 1.604 -1.229
H 0.767 3.662 -1.522
C -0.535 2.154 -0.616
H -0.591 -0.495 2.473
H -1.360 -2.261 0.009
C -0.774 -1.557 2.621
H 1.855 1.024 -0.401
O 0.007 -0.721 -0.058
H -0.205 1.373 -2.622
H 0.281 -2.719 -0.480
C 0.037 1.101 -1.592
C -0.293 -2.076 0.199

Bonds of each atom but hydrogen, with their lengths:
C1: H5 1.088, C14 1.544, H15 1.089, C16 1.545
C8: H4 1.091, H7 1.093, C19 1.522, C25 1.512
C13: H6 1.098, H9 1.098, O21 1.412, C24 1.506
C14: C1 1.544, H2 1.088, H20 1.088, C24 1.545
C16: C1 1.545, H3 1.088, H11 1.089, C24 1.545
C19: C8 1.522, H10 1.091, H12 1.089, H17 1.088
O21: C13 1.412, C25 1.411
C24: C13 1.506, C14 1.545, C16 1.545, H22 1.092
C25: C8 1.512, H18 1.099, O21 1.411, H23 1.097

SMILES: CCCOCC1CCC1

Atoms in the order of the SMILES: C19, C8, C25, O21, C13, C24, C14, C1, C16

26
C10H12ClNO2
H -0.510 1.830 -0.714
C 0.762 -1.266 -1.110
C -0.232 -1.818 -1.903
H 1.949 -1.047 1.596
H -0.420 -0.287 1.741
O -1.300 1.774 2.762
H 1.616 -1.875 -0.838
C 0.024 1.612 2.610
H 2.735 0.452 -0.184
C 0.687 0.053 -0.660
C 1.725 0.019 1.650
C -0.425 0.801 -1.040
C 1.746 0.627 0.242
H -0.151 -2.845 -2.237
H -1.441 2.703 2.987
C 0.378 0.168 2.322
H -2.922 -0.969 -3.550
N -2.377 -1.632 -3.025
C -1.344 -1.060 -2.278
Cl 0.379 -0.672 3.905
H 1.622 1.708 0.313
C -1.428 0.260 -1.836
H -2.089 -2.403 -3.604
H -2.283 0.863 -2.115
H 2.483 0.492 2.272
O 0.815 2.511 2.696

Bonds of each atom but hydrogen, with their lengths:
C2: C3 1.386, H7 1.084, C10 1.396
C3: C2 1.386, H14 1.083, C19 1.397
O6: C8 1.343, H15 0.966
C8: O6 1.343, C16 1.514, O26 1.201
C10: C2 1.396, C12 1.393, C13 1.505
C11: H4 1.091, C13 1.534, C16 1.513, H25 1.089
C12: H1 1.083, C10 1.393, C22 1.390
C13: H9 1.091, C10 1.505, C11 1.534, H21 1.090
C16: H5 1.087, C8 1.514, C11 1.513, Cl20 1.792
N18: H17 1.006, C19 1.397, H23 1.006
C19: C3 1.397, N18 1.397, C22 1.395
Cl20: C16 1.792
C22: C12 1.390, C19 1.395, H24 1.083
O26: C8 1.201

Double bond: C8=O26
Aromatic bonds: C2:C3, C2:C10, C3:C19, C10:C12, C12:C22, C19:C22

SMILES: Nc1ccc(CC[C@@H](Cl)C(=O)O)cc1

Atoms in the order of the SMILES: N18, C19, C22, C12, C10, C13, C11, C16, Cl20, C8, O26, O6, C2, C3

24
C7H13NO3
H -2.516 1.900 3.534
H -1.887 0.233 -1.300
H 1.668 -2.451 -0.130
C -0.161 -0.474 -0.150
C 0.254 -1.353 -1.315
N -2.122 2.313 2.704
C 2.757 -1.014 -1.271
H -1.601 3.128 2.985
H 0.243 -0.750 -2.226
O 2.809 -0.432 -2.571
H 3.030 -1.124 -3.195
C -1.371 0.306 -0.353
O 0.492 -0.453 0.889
C -1.881 1.128 0.590
H -0.527 -2.108 -1.438
H -3.136 2.334 1.180
C 1.614 -2.003 -1.122
H 1.742 -2.806 -1.853
H -0.265 1.722 1.853
H 2.624 -0.185 -0.581
H -1.197 0.406 2.482
O -2.992 1.824 0.352
H 3.707 -1.500 -1.033
C -1.283 1.360 1.968

Bonds of each atom but hydrogen, with their lengths:
C4: C5 1.517, C12 1.454, O13 1.227
C5: C4 1.517, H9 1.093, H15 1.093, C17 1.520
N6: H1 1.007, H8 1.007, C24 1.468
C7: O10 1.425, C17 1.519, H20 1.087, H23 1.093
O10: C7 1.425, H11 0.958
C12: H2 1.081, C4 1.454, C14 1.351
O13: C4 1.227
C14: C12 1.351, O22 1.332, C24 1.520
C17: H3 1.090, C5 1.520, C7 1.519, H18 1.093
O22: C14 1.332, H16 0.983
C24: N6 1.468, C14 1.520, H19 1.087, H21 1.087

Double bonds: C4=O13, C12=C14

SMILES: NC/C(O)=C\C(=O)CCCO

Atoms in the order of the SMILES: N6, C24, C14, O22, C12, C4, O13, C5, C17, C7, O10

22
C6H11FN2O2
C -2.359 0.860 1.104
N 1.480 -1.116 -0.182
H 2.612 -0.239 1.322
H -1.172 2.505 1.730
C -1.344 1.940 0.814
O 0.881 0.044 -2.020
H -1.727 2.614 0.052
C 0.962 -1.026 -1.431
H 2.415 0.726 -0.161
H -0.614 -2.295 -2.038
C 0.749 0.776 1.213
N -0.087 1.398 0.352
F -2.637 0.160 -0.065
H -3.292 1.291 1.465
O 0.586 0.759 2.424
H 0.807 -2.354 -3.075
C 1.917 0.061 0.544
H 1.433 -1.993 0.302
C 0.475 -2.312 -2.042
H 0.819 -3.194 -1.507
H -1.970 0.152 1.833
H 0.066 1.241 -0.635

Bonds of each atom but hydrogen, with their lengths:
C1: C5 1.510, F13 1.391, H14 1.089, H21 1.088
N2: C8 1.355, C17 1.450, H18 1.003
C5: C1 1.510, H4 1.090, H7 1.087, N12 1.445
O6: C8 1.224
C8: N2 1.355, O6 1.224, C19 1.505
C11: N12 1.352, O15 1.222, C17 1.524
N12: C5 1.445, C11 1.352, H22 1.011
F13: C1 1.391
O15: C11 1.222
C17: N2 1.450, H3 1.085, H9 1.090, C11 1.524
C19: C8 1.505, H10 1.089, H16 1.086, H20 1.087

Double bonds: O6=C8, C11=O15

SMILES: CC(=O)NCC(=O)NCCF

Atoms in the order of the SMILES: C19, C8, O6, N2, C17, C11, O15, N12, C5, C1, F13

32
C13H17NO
H 2.352 1.142 1.422
C 1.204 -0.210 0.200
C 2.220 1.926 -1.403
C -4.106 -1.569 0.297
C 3.044 0.681 -1.273
H -4.991 -2.092 0.631
H -0.201 1.347 0.683
H 0.588 -1.093 0.391
C 2.173 -0.524 -0.935
H 2.671 2.778 -1.897
C -1.824 -0.208 -0.562
C 1.930 0.139 1.497
H 2.768 -0.554 1.630
H 1.419 0.541 3.441
H 3.584 0.504 -2.205
H 0.410 2.941 -1.091
H -1.338 -0.046 1.538
C -2.743 -0.698 -1.493
H -2.549 -0.534 -2.543
C -2.040 -0.404 0.801
C 0.972 2.026 -0.944
C 0.266 0.926 -0.210
H 1.592 -0.801 -1.816
O -0.759 0.453 -1.097
H -4.580 -1.743 -1.793
C -3.186 -1.084 1.214
H 2.795 -1.381 -0.671
H -3.351 -1.231 2.273
H 3.812 0.830 -0.508
C -3.875 -1.371 -1.063
H 0.753 -0.821 2.865
N 0.992 0.132 2.621

Bonds of each atom but hydrogen, with their lengths:
C2: H8 1.093, C9 1.525, C12 1.527, C22 1.529
C3: C5 1.499, H10 1.083, C21 1.333
C4: H6 1.081, C26 1.387, C30 1.394
C5: C3 1.499, C9 1.525, H15 1.092, H29 1.094
C9: C2 1.525, C5 1.525, H23 1.091, H27 1.091
C11: C18 1.397, C20 1.394, O24 1.363
C12: H1 1.091, C2 1.527, H13 1.096, N32 1.464
C18: C11 1.397, H19 1.080, C30 1.385
C20: C11 1.394, H17 1.079, C26 1.395
C21: C3 1.333, H16 1.084, C22 1.499
C22: C2 1.529, H7 1.092, C21 1.499, O24 1.436
O24: C11 1.363, C22 1.436
C26: C4 1.387, C20 1.395, H28 1.082
C30: C4 1.394, C18 1.385, H25 1.081
N32: C12 1.464, H14 1.011, H31 1.012

Double bond: C3=C21
Aromatic bonds: C4:C26, C4:C30, C11:C18, C11:C20, C18:C30, C20:C26

SMILES: NC[C@@H]1CCC=C[C@H]1Oc1ccccc1

Atoms in the order of the SMILES: N32, C12, C2, C9, C5, C3, C21, C22, O24, C11, C20, C26, C4, C30, C18